Distorted molecules, calculated positions (Å) and forces (eV/Å, ±0.009). Atoms in the order of the SMILES, hydrogens last

COC(=O)[C@@H]1N[C@@H]1c1ccc(F)cc1:

Energy above the relaxed shape: 0.366 eV

24
positions, forces
C -3.414 0.304 -0.693 -3.805 -3.053 3.721
O -2.672 -0.708 -0.001 0.060 -0.115 0.092
C -1.708 -0.234 0.798 -0.029 -0.003 -0.013
O -1.474 0.938 0.958 -0.006 0.003 -0.009
C -0.956 -1.338 1.448 -0.008 -0.018 0.004
N 0.009 -0.959 2.482 0.008 -0.042 -0.010
C 0.514 -1.398 1.185 0.014 -0.026 0.016
C 1.173 -0.450 0.244 -0.004 0.004 -0.012
C 2.017 0.552 0.713 0.003 0.019 -0.033
C 2.644 1.427 -0.167 -0.001 -0.018 -0.026
C 2.412 1.276 -1.521 0.007 0.013 0.040
F 3.009 2.119 -2.380 0.002 -0.003 -0.001
C 1.584 0.289 -2.025 -0.011 -0.021 0.008
C 0.967 -0.576 -1.130 0.017 0.010 -0.020
H -3.868 0.989 0.018 -0.085 -0.070 0.037
H -4.171 -0.226 -1.259 -0.050 -0.019 0.074
H -2.835 0.795 -1.276 3.906 3.267 -3.899
H -1.502 -2.256 1.607 0.005 0.022 -0.005
H 0.018 0.059 2.500 -0.007 0.039 0.005
H 0.947 -2.392 1.215 -0.008 0.014 0.001
H 2.188 0.654 1.776 0.004 0.002 0.029
H 3.299 2.211 0.181 -0.008 -0.001 0.002
H 1.431 0.211 -3.090 -0.003 -0.003 -0.007
H 0.309 -1.350 -1.503 0.001 0.002 0.002

CN(C)COC(=O)OC[N+](=O)[O-]:

Energy above the relaxed shape: 4.611 eV

22
positions, forces
C -1.489 -1.426 -0.042 -6.050 4.518 -0.515
N -0.506 -2.167 -0.563 5.391 0.297 -2.711
C 0.277 -2.841 0.520 0.175 1.668 -1.234
C 0.334 -1.305 -1.448 3.898 -5.336 4.938
O 1.193 -0.237 -0.442 -1.009 -2.210 -3.395
C 0.801 0.955 -0.738 -1.974 2.892 3.939
O -0.226 1.396 -1.239 1.870 -0.929 -0.839
O 1.516 1.790 0.190 -0.177 1.036 -1.742
C 0.948 3.143 0.297 4.897 -9.384 13.845
N -0.267 2.942 1.352 3.406 -7.651 -3.451
O -0.607 1.777 1.716 0.347 2.932 -0.293
O -0.654 3.978 1.582 -3.945 6.175 2.891
H -1.245 -0.653 0.717 0.289 -0.318 -0.346
H -2.065 -0.816 -0.953 1.460 -1.353 2.303
H -2.306 -2.010 0.367 0.032 -0.412 0.261
H 0.775 -2.165 1.234 -0.825 0.128 -0.054
H 1.084 -3.353 0.085 0.835 -1.060 -0.740
H -0.424 -3.498 0.938 -0.602 -0.935 1.036
H 1.132 -1.975 -1.948 -0.716 1.163 1.458
H -0.050 -0.815 -2.215 -2.648 2.739 -2.452
H 1.588 3.608 0.983 1.071 1.513 -0.331
H 0.597 3.327 -0.474 -5.731 4.530 -12.565